## Acidities, calculated (isolated molecules, 298.15 K, ±0.02 eV)

### C#CCC=CCNC(C)=O

ion formed: atom; deprotonation enthalpy (eV)
C#CCC=CC[N-]C(C)=O: N; 15.425
[C-]#CCC=CCNC(C)=O: C; 16.195
C#CCC=CCNC([CH2-])=O: C; 16.246

### CC(C)(C)c1cccnc1O

CC(C)(C)c1cccnc1[O-]: O; 14.982

### CC(C)c1cc(CF)[nH]n1

CC(C)c1cc(CF)[n-]n1: N; 15.016

### CC(=O)OCSCCN

[CH2-]C(=O)OCSCCN: C; 15.709
CC(=O)OCSCC[NH-]: N; 16.857

### CCC1CCCC1OC(C)=O

[CH2-]C(=O)OC1CCCC1CC: C; 16.071

### C#Cc1ccc(P(C)(C)=O)cc1

[C-]#Cc1ccc(P(C)(C)=O)cc1: C; 15.812

### COP(=O)(O)OCN(C)C

COP(=O)([O-])OCN(C)C: O; 14.303